## Bond dissociation enthalpy by substituent, computed (isolated molecules, 298.15 K, from a machine-learned potential, ±0.6 kcal/mol)

substituent: molecule, product, bond dissociation enthalpy (kcal/mol)
aminomethyl: NCCCc1cccc([N+](=O)[O-])c1, NCCCc1cc[c]c([N+](=O)[O-])c1 + [H], 115.6
methoxy: COCCc1cccc([N+](=O)[O-])c1, COCCc1cc[c]c([N+](=O)[O-])c1 + [H], 115.6
carbamoyl: NC(=O)CCc1cccc([N+](=O)[O-])c1, NC(=O)CCc1cc[c]c([N+](=O)[O-])c1 + [H], 115.7
acetyl: CC(=O)CCc1cccc([N+](=O)[O-])c1, CC(=O)CCc1cc[c]c([N+](=O)[O-])c1 + [H], 115.7
methoxycarbonyl: COC(=O)CCc1cccc([N+](=O)[O-])c1, COC(=O)CCc1cc[c]c([N+](=O)[O-])c1 + [H], 115.7
dimethylamino: CN(C)CCc1cccc([N+](=O)[O-])c1, CN(C)CCc1cc[c]c([N+](=O)[O-])c1 + [H], 115.7
benzyl: O=[N+]([O-])c1cccc(CCCc2ccccc2)c1, O=[N+]([O-])c1[c]ccc(CCCc2ccccc2)c1 + [H], 115.7
hydroxymethyl: O=[N+]([O-])c1cccc(CCCO)c1, O=[N+]([O-])c1[c]ccc(CCCO)c1 + [H], 115.7
formyl: O=CCCc1cccc([N+](=O)[O-])c1, O=CCCc1cc[c]c([N+](=O)[O-])c1 + [H], 115.7
phenyl: O=[N+]([O-])c1cccc(CCc2ccccc2)c1, O=[N+]([O-])c1[c]ccc(CCc2ccccc2)c1 + [H], 115.7
vinyl: C=CCCc1cccc([N+](=O)[O-])c1, C=CCCc1cc[c]c([N+](=O)[O-])c1 + [H], 115.7
carboxy: O=C(O)CCc1cccc([N+](=O)[O-])c1, O=C(O)CCc1cc[c]c([N+](=O)[O-])c1 + [H], 115.7
cyclopropyl: O=[N+]([O-])c1cccc(CCC2CC2)c1, O=[N+]([O-])c1[c]ccc(CCC2CC2)c1 + [H], 115.7
amino: NCCc1cccc([N+](=O)[O-])c1, NCCc1cc[c]c([N+](=O)[O-])c1 + [H], 115.7
tert-butyl: CC(C)(C)CCc1cccc([N+](=O)[O-])c1, CC(C)(C)CCc1cc[c]c([N+](=O)[O-])c1 + [H], 115.7
ethynyl: C#CCCc1cccc([N+](=O)[O-])c1, C#CCCc1cc[c]c([N+](=O)[O-])c1 + [H], 115.8
methyl: CCCc1cccc([N+](=O)[O-])c1, CCCc1cc[c]c([N+](=O)[O-])c1 + [H], 115.8
isopropyl: CC(C)CCc1cccc([N+](=O)[O-])c1, CC(C)CCc1cc[c]c([N+](=O)[O-])c1 + [H], 115.8
methylthio: CSCCc1cccc([N+](=O)[O-])c1, CSCCc1cc[c]c([N+](=O)[O-])c1 + [H], 115.8
ethyl: CCCCc1cccc([N+](=O)[O-])c1, CCCCc1cc[c]c([N+](=O)[O-])c1 + [H], 115.8
H: CCc1cccc([N+](=O)[O-])c1, CCc1cc[c]c([N+](=O)[O-])c1 + [H], 115.8
fluoro: O=[N+]([O-])c1cccc(CCF)c1, O=[N+]([O-])c1[c]ccc(CCF)c1 + [H], 115.8
acetamido: CC(=O)NCCc1cccc([N+](=O)[O-])c1, CC(=O)NCCc1cc[c]c([N+](=O)[O-])c1 + [H], 115.8
mercapto: O=[N+]([O-])c1cccc(CCS)c1, O=[N+]([O-])c1[c]ccc(CCS)c1 + [H], 115.8
chloro: O=[N+]([O-])c1cccc(CCCl)c1, O=[N+]([O-])c1[c]ccc(CCCl)c1 + [H], 115.8
hydroxy: O=[N+]([O-])c1cccc(CCO)c1, O=[N+]([O-])c1[c]ccc(CCO)c1 + [H], 115.8
bromo: O=[N+]([O-])c1cccc(CCBr)c1, O=[N+]([O-])c1[c]ccc(CCBr)c1 + [H], 115.8
acetoxy: CC(=O)OCCc1cccc([N+](=O)[O-])c1, CC(=O)OCCc1cc[c]c([N+](=O)[O-])c1 + [H], 115.9
cyano: N#CCCc1cccc([N+](=O)[O-])c1, N#CCCc1cc[c]c([N+](=O)[O-])c1 + [H], 115.9
nitro: O=[N+]([O-])CCc1cccc([N+](=O)[O-])c1, O=[N+]([O-])CCc1cc[c]c([N+](=O)[O-])c1 + [H], 115.9
methylsulfonyl: CS(=O)(=O)CCc1cccc([N+](=O)[O-])c1, CS(=O)(=O)CCc1cc[c]c([N+](=O)[O-])c1 + [H], 115.9
trifluoromethyl: O=[N+]([O-])c1cccc(CCC(F)(F)F)c1, O=[N+]([O-])c1[c]ccc(CCC(F)(F)F)c1 + [H], 115.9

trimethylsilyl: C[Si](C)(C)c1cccc(CCC(=O)O)c1, C[Si](C)(C)c1cc[c]c(CCC(=O)O)c1 + [H], 112.0
cyclopropyl: O=C(O)CCc1cccc(C2CC2)c1, O=C(O)CCc1[c]ccc(C2CC2)c1 + [H], 112.2
acetyl: CC(=O)c1cccc(CCC(=O)O)c1, CC(=O)c1cc[c]c(CCC(=O)O)c1 + [H], 112.4
methoxymethyl: COCc1cccc(CCC(=O)O)c1, COCc1cc[c]c(CCC(=O)O)c1 + [H], 112.5
hydroxymethyl: O=C(O)CCc1cccc(CO)c1, O=C(O)CCc1[c]ccc(CO)c1 + [H], 112.5
2-furyl: O=C(O)CCc1cccc(-c2ccco2)c1, O=C(O)CCc1[c]ccc(-c2ccco2)c1 + [H], 112.5
formyl: O=Cc1cccc(CCC(=O)O)c1, O=Cc1cc[c]c(CCC(=O)O)c1 + [H], 112.5
phenyl: O=C(O)CCc1cccc(-c2ccccc2)c1, O=C(O)CCc1[c]ccc(-c2ccccc2)c1 + [H], 112.6
methyl: Cc1cccc(CCC(=O)O)c1, Cc1cc[c]c(CCC(=O)O)c1 + [H], 112.6
tert-butyl: CC(C)(C)c1cccc(CCC(=O)O)c1, CC(C)(C)c1cc[c]c(CCC(=O)O)c1 + [H], 112.6
H: O=C(O)CCc1ccccc1, O=C(O)CCc1[c]cccc1 + [H], 112.7
2-thienyl: O=C(O)CCc1cccc(-c2cccs2)c1, O=C(O)CCc1[c]ccc(-c2cccs2)c1 + [H], 112.7
ethynyl: C#Cc1cccc(CCC(=O)O)c1, C#Cc1cc[c]c(CCC(=O)O)c1 + [H], 112.8
benzyl: O=C(O)CCc1cccc(Cc2ccccc2)c1, O=C(O)CCc1[c]ccc(Cc2ccccc2)c1 + [H], 112.8
cyanomethyl: N#CCc1cccc(CCC(=O)O)c1, N#CCc1cc[c]c(CCC(=O)O)c1 + [H], 112.8
carboxy: O=C(O)CCc1cccc(C(=O)O)c1, O=C(O)CCc1[c]ccc(C(=O)O)c1 + [H], 112.9
cyano: N#Cc1cccc(CCC(=O)O)c1, N#Cc1cc[c]c(CCC(=O)O)c1 + [H], 112.9
methylthio: CSc1cccc(CCC(=O)O)c1, CSc1cc[c]c(CCC(=O)O)c1 + [H], 113.1
bromo: O=C(O)CCc1cccc(Br)c1, O=C(O)CCc1[c]ccc(Br)c1 + [H], 113.1
amino: Nc1cccc(CCC(=O)O)c1, Nc1cc[c]c(CCC(=O)O)c1 + [H], 113.3
acetoxy: CC(=O)Oc1cccc(CCC(=O)O)c1, CC(=O)Oc1cc[c]c(CCC(=O)O)c1 + [H], 113.3
methoxy: COc1cccc(CCC(=O)O)c1, COc1cc[c]c(CCC(=O)O)c1 + [H], 113.4
hydroxy: O=C(O)CCc1cccc(O)c1, O=C(O)CCc1[c]ccc(O)c1 + [H], 113.4
dihydroxyboryl: O=C(O)CCc1cccc(B(O)O)c1, O=C(O)CCc1[c]ccc(B(O)O)c1 + [H], 113.4
2-hydroxyethyl: O=C(O)CCc1cccc(CCO)c1, O=C(O)CCc1[c]ccc(CCO)c1 + [H], 113.6

formyl: O=CCCC1CCC1, [CH2]C=O + [CH2]C1CCC1, 81.9
carboxy: O=C(O)CCC1CCC1, [CH2]C(=O)O + [CH2]C1CCC1, 85.4
silyl: [SiH3]CCC1CCC1, [CH2][SiH3] + [CH2]C1CCC1, 85.7
methyl: CCCC1CCC1, [CH2]C + [CH2]C1CCC1, 87.7
chloro: ClCCC1CCC1, [CH2]Cl + [CH2]C1CCC1, 88.0
chloromethyl: ClCCCC1CCC1, [CH2]CCl + [CH2]C1CCC1, 88.3
aminomethyl: NCCCC1CCC1, [CH2]CN + [CH2]C1CCC1, 88.3
H: CCC1CCC1 (ethylcyclobutane), [CH3] + [CH2]C1CCC1, 88.6
fluoromethyl: FCCCC1CCC1, [CH2]CF + [CH2]C1CCC1, 89.4